Computed reaction thermochemistry (gas phase, 298.15 K, ±1.8 kJ/mol)

reaction	heat of reaction (kJ/mol)	ΔG (kJ/mol)
OCC(F)F + ClCl -> OC(Cl)C(F)F + Cl	-125.9	-123.0
OCC(F)F + C -> CCO + FCF	34.3	26.9
OCC(F)F + C -> CC(F)F + CO	15.6	7.3
OCC(F)F -> O=CC(F)F + [H][H]	104.5	66.3
OCC(F)F + ClCl -> OCC(F)(F)Cl + Cl	-123.2	-119.6
OCC(F)F -> C=C(F)F + O	53.0	8.9